Geometry (computed, isolated molecules, Å, at the energy minimum)

22
C6H13NOS
C -1.2024 0.1245 1.3875
S 0.0090 -1.9977 -0.6895
O -2.1161 0.5012 0.6771
H 0.9276 -0.0459 1.7158
C 1.1056 -0.5768 -0.8698
H -0.2716 1.0734 -0.8219
H 2.5926 1.5281 0.1443
H 0.2686 1.5813 1.6716
C 1.7123 1.7923 -0.4453
C 0.2225 0.6017 1.1889
C -1.3469 -1.4969 -1.7640
H -2.3324 -1.0537 2.5701
H -0.9738 -1.2822 -2.7639
C 0.6163 0.7444 -0.2787
H 1.3376 -0.4490 -1.9288
N -1.4153 -0.6510 2.4889
H -2.0288 -2.3424 -1.8175
H -1.8732 -0.6389 -1.3527
H 1.3676 2.7719 -0.1163
H 2.0211 1.8747 -1.4872
H -0.6511 -1.1828 2.8615
H 2.0306 -0.8761 -0.3701
SMILES: CSC[C@H](C)CC(N)=O

24
C6H14O2S2
O 0.6432 -0.1459 2.7501
H 0.3853 -1.8306 0.5053
C -1.2024 1.9438 -1.9793
C 0.7007 -0.0634 -1.9455
H 2.6342 -1.2031 -0.3589
H -1.1888 -2.2742 2.6514
H 2.5010 -0.0866 1.0053
H -0.3850 2.5780 -2.3185
C 0.8921 0.0764 -0.4343
O -1.1988 1.0811 1.6305
H 0.6467 1.1050 -0.1616
C 2.3478 -0.1910 -0.0665
H -0.9986 -0.9664 -0.2272
H -1.2899 1.9854 -0.8957
H -2.5298 -1.3617 1.8755
C -0.0612 -0.8524 0.3205
S -0.5047 -0.1505 1.8878
S -0.9664 0.2541 -2.5620
H -1.9634 -0.9160 3.5089
C -1.6704 -1.3070 2.5375
H 1.3982 0.6030 -2.4552
H 0.9321 -1.0829 -2.2630
H -2.1291 2.2979 -2.4241
H 3.0074 0.5071 -0.5812
SMILES: CSC[C@H](C)CS(C)(=O)=O

22
C6H14S2
H 0.2318 1.9330 -1.4972
H 1.1176 0.4109 -1.4016
H -1.9646 2.1806 -0.3307
H -2.3081 1.1816 1.0838
H -0.1878 -0.0356 0.7783
C 2.6186 0.5331 0.9332
H -2.2777 -0.7248 -0.4873
C -0.3976 -2.7753 0.0428
H 1.9413 -0.0342 1.5683
C -0.5778 0.5463 -0.0610
H 3.4507 0.8850 1.5382
C 0.5979 1.1659 -0.8109
C -1.3561 -0.4002 -0.9747
H -1.6413 0.1187 -1.8928
H 0.0413 -3.7463 -0.1723
H 0.2210 -2.2685 0.7802
C -1.5080 1.6202 0.4880
H -0.9563 2.3204 1.1132
S 1.8149 1.9882 0.2398
H -1.4011 -2.9214 0.4387
H 2.9999 -0.1047 0.1378
S -0.4585 -1.8729 -1.5140
SMILES: CSCC(C)CSC